**Calculated isomers (isolated molecules, 298.15 K)**

C12H22 (±0.9 kJ/mol):

isomer: enthalpy above the lowest of these (kJ/mol)
- CC(C)[C@H]1CCC[C@@H]2CCC[C@H]21: 18
- CC(C)[C@H]1CCC[C@@H]2CCC[C@@H]21: 8
- CC(C)[C@H]1CCC[C@H]2CCC[C@H]21: 3
- CC(C)[C@H]1CCC[C@H]2CCC[C@@H]21: 0

C14H16O2 (±1.1 kJ/mol):

- C=C(C)C(=O)/C=C\[C@H](O)Cc1ccccc1: 2
- C=C(C)C(=O)/C=C/[C@H](O)Cc1ccccc1: 0

C11H19F3N2O (±1.1 kJ/mol):

- CC(C)(C)N[C@H]1C[C@H](C=O)[C@H](C(F)F)[C@@H](F)N1: 20
- CC(C)(C)N[C@H]1C[C@H](C=O)[C@@H](C(F)F)[C@H](F)N1: 14
- CC(C)(C)N[C@H]1C[C@H](C=O)[C@@H](C(F)F)[C@@H](F)N1: 13
- CC(C)(C)N[C@H]1C[C@H](C=O)[C@H](C(F)F)[C@H](F)N1: 0

C12H8O3 (±3 kJ/mol):

- c1coc(-c2ccc(-c3ccco3)o2)c1: 243
- O=Cc1cccc2ccc(C(=O)O)cc12: 0

C7H13NSi (±1.7 kJ/mol):

- C#C[C@H]1C[N@@]1[Si](C)(C)C: 219
- N#C[C@H]([SiH3])CC1CCC1: 210
- C[Si](C)(C)/C=C/CC#N: 68
- C[Si](C)(C)c1ccc[nH]1: 0

C12H17F3N4 (±1.2 kJ/mol):

- C[C@H](c1nncc(C(F)(F)F)n1)[C@H]1CCC[C@H](N)C1: 4
- C[C@H](c1nncc(C(F)(F)F)n1)[C@@H]1CCC[C@@H](N)C1: 3
- C[C@H](c1nncc(C(F)(F)F)n1)[C@@H]1CCC[C@H](N)C1: 1
- C[C@H](c1nncc(C(F)(F)F)n1)[C@H]1CCC[C@@H](N)C1: 0

C11H13BO2 (±1 kJ/mol):

- C=C(/C=C\c1ccc(C)cc1)B(O)O: 6
- C=C(/C=C/c1ccc(C)cc1)B(O)O: 0

C9H16F2N2O5S2 (±1.3 kJ/mol):

- CCO[C@]1(S(=O)(=O)NC(N)=O)COC[C@@]1(SC)C(F)F: 7
- CCO[C@]1(S(=O)(=O)NC(N)=O)COC[C@]1(SC)C(F)F: 0